Bond dissociation enthalpies (computed, gas phase, 298.15 K, ±2 kJ/mol)

CN(C)COCO:

bond: radicals formed | bond dissociation enthalpy (kJ/mol)
C-N: methyl radical, [CH3] + C[N]COCO | 336.5
C-O: [CH2]N(C)C + [O]CO | 341.6
C-N: C[N]C + [CH2]OCO | 344.7
C-O: CN(C)C[O] + [CH2]O | 376.1
C-H: [CH2]N(C)COCO + hydrogen atom, [H] | 397.3
C-H: CN(C)[CH]OCO + hydrogen atom, [H] | 397.5
C-H: CN(C)CO[CH]O + hydrogen atom, [H] | 397.9
C-O: [CH2]OCN(C)C + hydroxyl radical, [OH] | 412.4
O-H: CN(C)COC[O] + hydrogen atom, [H] | 445.2

CC(=O)CCCCC#N:

C-C: [CH2]CCC(C)=O + [CH2]C#N | 353.5
C-C: acetyl radical, C[C]=O + [CH2]CCCC#N | 353.6
C-C: [CH2]C(C)=O + [CH2]CCC#N | 356.9
C-C: methyl radical, [CH3] + N#CCCCC[C]=O | 357.6
C-C: [CH2]CC(C)=O + [CH2]CC#N | 383.7
C-H: CC(=O)[CH]CCCC#N + hydrogen atom, [H] | 388.3
C-H: CC(=O)CCC[CH]C#N + hydrogen atom, [H] | 388.8
C-H: [CH2]C(=O)CCCCC#N + hydrogen atom, [H] | 404.8
C-H: CC(=O)C[CH]CCC#N + hydrogen atom, [H] | 414.5
C-H: CC(=O)CC[CH]CC#N + hydrogen atom, [H] | 416.3
C-C: [CH2]CCCC(C)=O + [C]#N | 511.3

O=C1OCCC1C1CO1:

C-H: O=C1OCC[C]1C1CO1 + hydrogen atom, [H] | 378.9
C-C: O=C1[CH]CCO1 + [CH]1CO1 | 380.6
C-H: O=C1O[CH]CC1C1CO1 + hydrogen atom, [H] | 408.9
C-H: O=C1OC[CH]C1C1CO1 + hydrogen atom, [H] | 417.0
C-H: O=C1OCCC1[C]1CO1 + hydrogen atom, [H] | 428.1
C-H: O=C1OCCC1C1[CH]O1 + hydrogen atom, [H] | 435.1

CC(C)(C)CN=CCO:

C-C: tert-butyl radical, C[C](C)C + [CH2]N=CCO | 323.2
C-H: CC(C)(C)CN=C[CH]O + hydrogen atom, [H] | 330.9
C-N: [CH2]C(C)(C)C + [N]=CCO | 335.3
C-O: [CH2]C=NCC(C)(C)C + hydroxyl radical, [OH] | 355.6
C-H: CC(C)(C)[CH]N=CCO + hydrogen atom, [H] | 369.2
C-C: methyl radical, [CH3] + C[C](C)CN=CCO | 371.5
C-C: [CH]=NCC(C)(C)C + [CH2]O | 372.7
C-H: CC(C)(C)CN=[C]CO + hydrogen atom, [H] | 413.6
C-H: [CH2]C(C)(C)CN=CCO + hydrogen atom, [H] | 429.0
O-H: CC(C)(C)CN=CC[O] + hydrogen atom, [H] | 454.3